**Reaction thermochemistry, calculated (gas phase, 298.15 K, machine-learned potential, ±0.6 kcal/mol)**

| reaction | reaction enthalpy (kcal/mol) |
| --- | --- |
| C#CN1CCC(CO)C1 = C#CN1CCC(=C)C1 + O | 8.3 |
| C#CN1CCC(CO)C1 + ClCl = C#CN1CC(CO)CC1Cl + Cl | -33.4 |
| C#CN1CCC(CO)C1 + ClCl = C#CN1CC(Cl)C(CO)C1 + Cl | -29.1 |
| C#CN1CCC(CO)C1 + C = C#CN1CCC(C)C1 + CO | 6.3 |
| C#CN1CCC(Cl)C1 + O = C#CN1CCC(O)C1 + Cl | 4.0 |
| C#CN1CCC(Cl)C1 + [H][H] = C=CN1CCC(Cl)C1 | -47.5 |
| C#CN1CCC(Cl)C1 = C#CN1CC=CC1 + Cl | 14.2 |
| C#CN1CCC(Cl)C1 + ClCl = C#CN1CC(Cl)CC1Cl + Cl | -32.7 |
| C#CN1CCC(N(C)C)C1 + [H][H] = C=CN1CCC(N(C)C)C1 | -47.4 |
| C#CN1CCC(N(C)C)C1 + ClCl = C#CN1CC(Cl)C(N(C)C)C1 + Cl | -28.5 |
| C#CN1CCC(N(C)C)C1 + ClCl = C#CN1CCC(N(C)CCl)C1 + Cl | -34.3 |